## Calculated acidities of C[Si](C)(C)CC(=O)S (isolated molecules, 298.15 K, ±1.9 kJ/mol)

| ion formed | atom | deprotonation enthalpy (kJ/mol) |
| --- | --- | --- |
| C[Si](C)(C)CC(=O)[S-] | S | 1404.1 |
| C[Si](C)(C)[CH-]C(=O)S | C | 1465.4 |